Calculated positions (Å), relaxed molecules. Atoms in no particular order

atom x y z
C1 -0.659 -1.882 0.697
H2 -0.943 1.919 -2.069
F3 0.111 4.051 -1.341
O4 -1.615 -0.589 -1.595
C5 0.220 3.173 -0.342
C6 -1.442 1.724 -1.122
S7 0.835 -2.509 -0.132
H8 2.955 -2.464 0.869
H9 2.026 -1.008 1.312
O10 -0.949 2.561 -0.079
C11 1.985 -2.088 1.185
H12 -1.496 -2.216 0.088
C13 -1.293 0.251 -0.797
H14 -0.709 -2.313 1.696
H15 -2.502 1.937 -1.235
F16 0.600 3.813 0.744
H17 1.668 -2.591 2.097
F18 1.179 2.310 -0.692
O19 0.701 -3.982 -0.112
S20 -0.673 -0.095 0.830

Bonds of each atom but hydrogen, with their lengths:
C1: S7 1.820, H12 1.088, H14 1.089, S20 1.792
F3: C5 1.334
O4: C13 1.203
C5: F3 1.334, O10 1.345, F16 1.317, F18 1.337
C6: H2 1.088, O10 1.425, C13 1.516, H15 1.087
S7: C1 1.820, C11 1.798, O19 1.479
O10: C5 1.345, C6 1.425
C11: S7 1.798, H8 1.087, H9 1.088, H17 1.089
C13: O4 1.203, C6 1.516, S20 1.775
F16: C5 1.317
F18: C5 1.337
O19: S7 1.479
S20: C1 1.792, C13 1.775

Double bonds: O4=C13, S7=O19

SMILES: C[S@@](=O)CSC(=O)COC(F)(F)F

Atoms in the order of the SMILES: C11, S7, O19, C1, S20, C13, O4, C6, O10, C5, F3, F16, F18

---

atom x y z
C1 -1.876 0.780 -1.729
H2 -0.998 -2.834 0.427
F3 -2.388 1.951 -1.318
H4 -0.576 -1.429 1.425
H5 -0.230 0.583 1.205
O6 2.137 0.142 1.856
C7 -1.363 -1.889 0.828
C8 -0.130 0.681 0.126
F9 -2.820 0.131 -2.382
H10 -2.213 -2.122 1.468
C11 -1.300 0.016 -0.551
H12 3.297 0.175 0.134
H13 2.403 1.668 0.473
H14 -0.136 1.746 -0.103
H15 2.834 0.490 2.412
C16 2.356 0.576 0.519
H17 1.387 0.299 -1.365
N18 -1.849 -1.093 -0.283
H19 1.161 -1.018 -0.222
F20 -0.898 1.076 -2.605
C21 1.202 0.069 -0.316

Bonds of each atom but hydrogen, with their lengths:
C1: F3 1.342, F9 1.319, C11 1.518, F20 1.346
F3: C1 1.342
O6: H15 0.957, C16 1.423
C7: H2 1.090, H4 1.090, H10 1.089, N18 1.451
C8: H5 1.088, C11 1.506, H14 1.089, C21 1.531
F9: C1 1.319
C11: C1 1.518, C8 1.506, N18 1.266
C16: O6 1.423, H12 1.093, H13 1.094, C21 1.512
N18: C7 1.451, C11 1.266
F20: C1 1.346
C21: C8 1.531, C16 1.512, H17 1.090, H19 1.092

Double bond: C11=N18

SMILES: C/N=C(\CCCO)C(F)(F)F

Atoms in the order of the SMILES: C7, N18, C11, C8, C21, C16, O6, C1, F9, F3, F20

---

atom x y z
H1 -0.212 0.745 3.353
H2 1.450 2.245 -1.452
H3 0.071 2.081 -2.522
C4 0.381 0.404 -1.252
C5 -0.778 -1.141 2.529
H6 -0.188 2.420 -0.801
C7 -0.905 -1.947 1.410
H8 -0.625 -2.040 -0.712
H9 -1.293 -2.949 1.514
H10 1.336 -0.626 -3.871
C11 0.065 0.653 1.210
C12 0.424 1.877 -1.515
F13 -1.136 -1.633 3.726
C14 -0.534 -1.435 0.177
N15 0.720 -0.472 -2.127
H16 0.451 1.660 1.146
C17 -0.042 -0.130 0.060
O18 1.113 0.134 -3.329
C19 -0.298 0.152 2.455

Bonds of each atom but hydrogen, with their lengths:
C4: C12 1.497, N15 1.284, C17 1.478
C5: C7 1.385, F13 1.343, C19 1.381
C7: C5 1.385, H9 1.080, C14 1.386
C11: H16 1.080, C17 1.395, C19 1.390
C12: H2 1.092, H3 1.086, C4 1.497, H6 1.086
F13: C5 1.343
C14: C7 1.386, H8 1.079, C17 1.400
N15: C4 1.284, O18 1.402
C17: C4 1.478, C11 1.395, C14 1.400
O18: H10 0.960, N15 1.402
C19: H1 1.080, C5 1.381, C11 1.390

Double bond: C4=N15
Aromatic bonds: C5:C7, C5:C19, C7:C14, C11:C17, C11:C19, C14:C17

SMILES: C/C(=N\O)c1ccc(F)cc1

Atoms in the order of the SMILES: C12, C4, N15, O18, C17, C11, C19, C5, F13, C7, C14